Computed electron affinities of radicals (gas phase, 298.15 K, ±0.6 kcal/mol):

radical	anion	electron affinity (kcal/mol)
CC(C)(C)[CH]C(=O)Nc1cccc(C(C)(C)C)c1	CC(C)(C)[CH-]C(=O)Nc1cccc(C(C)(C)C)c1	44.0
CC(C)(C)[CH]C(=O)Nc1cccc(C(=O)O)c1	CC(C)(C)[CH-]C(=O)Nc1cccc(C(=O)O)c1	47.9
CC(C)(C)[CH]C(=O)Nc1cccc(C(N)=O)c1	CC(C)(C)[CH-]C(=O)Nc1cccc(C(N)=O)c1	49.9
CC(C)(C)CC(=O)[N]c1cccc(C(C)(C)C)c1	CC(C)(C)CC(=O)[N-]c1cccc(C(C)(C)C)c1	63.1
CC(C)(C)CC(=O)[N]c1cccc(C(=O)O)c1	CC(C)(C)CC(=O)[N-]c1cccc(C(=O)O)c1	70.1
CC(C)(C)CC(=O)[N]c1cccc(C(N)=O)c1	CC(C)(C)CC(=O)[N-]c1cccc(C(N)=O)c1	70.7
CC(C)(C)CC(=O)Nc1cccc(C([NH])=O)c1	CC(C)(C)CC(=O)Nc1cccc(C([NH-])=O)c1	73.6
CC(C)(C)CC(=O)Nc1cccc(C([O])=O)c1	CC(C)(C)CC(=O)Nc1cccc(C(=O)[O-])c1	86.5